Reaction energies (calculated, isolated molecules, 298.15 K, from a machine-learned potential, ±0.03 eV)

reaction: type | heat of reaction (eV) | Gibbs energy of reaction (eV)
- C=Cc1cocc1C(N)=O + O → CC(O)c1cocc1C(N)=O: addition of water to the C=C bond | -0.585 | -0.066
- C=Cc1cocc1C(N)=O + Br → NC(=O)c1cocc1CCBr: addition of hydrogen bromide to the C=C bond | -0.750 | -0.278
- C=Cc1cocc1C(N)=O + Cl → CC(Cl)c1cocc1C(N)=O: addition of hydrogen chloride to the C=C bond | -0.684 | -0.193
- C=Cc1cocc1C(N)=O + O[N+](=O)[O-] → C=Cc1c(C(N)=O)coc1[N+](=O)[O-] + O: nitration of the aromatic ring with nitric acid | -1.041 | -0.982
- C=Cc1cocc1C=C + O[N+](=O)[O-] → C=Cc1coc([N+](=O)[O-])c1C=C + O: nitration of the aromatic ring with nitric acid | -1.110 | -1.049
- C=Cc1cocc1C=C + [H][H] → C=Cc1cocc1CC: hydrogenation of the C=C bond | -1.270 | -0.891
- C=Cc1cocc1C=C + Cl → C=Cc1cocc1C(C)Cl: addition of hydrogen chloride to the C=C bond | -0.634 | -0.176
- C=Cc1cocc1C=C + O → C=Cc1cocc1C(C)O: addition of water to the C=C bond | -0.440 | 0.043
- C=Cc1cocc1CN + Br → NCc1cocc1CCBr: addition of hydrogen bromide to the C=C bond | -0.689 | -0.252
- C=Cc1cocc1CN + BrBr → NCc1cocc1C(Br)CBr: addition of bromine to the C=C bond | -1.160 | -0.676
- C=Cc1cocc1CN + C → C=Cc1cocc1C + CN: exchange of groups with methane | 0.170 | 0.074
- C=Cc1cocc1CN + ClCl → C=Cc1coc(Cl)c1CN + Cl: chlorination of the aromatic ring | -1.188 | -1.170
- C=Cc1cocc1F + O[N+](=O)[O-] → C=Cc1coc([N+](=O)[O-])c1F + O: nitration of the aromatic ring with nitric acid | -0.974 | -0.923
- C=Cc1cocc1F + Br → CC(Br)c1cocc1F: addition of hydrogen bromide to the C=C bond | -0.664 | -0.201
- C=Cc1cocc1F + C=CC=C → Fc1cocc1C1CC=CCC1: Diels-Alder reaction with 1,3-butadiene | -1.626 | -0.992
- C=Cc1cocc1F + O → OCCc1cocc1F: addition of water to the C=C bond | -0.319 | 0.157
- C=Cc1cocc1N + ClCl → C=Cc1coc(Cl)c1N + Cl: chlorination of the aromatic ring | -1.209 | -1.192
- C=Cc1cocc1N + C → C=C + Cc1cocc1N: exchange of groups with methane | 0.302 | 0.239
- C=Cc1cocc1N + ClCl → C=Cc1c(N)coc1Cl + Cl: chlorination of the aromatic ring | -1.199 | -1.180
- C=Cc1cocc1N + [H][H] → CCc1cocc1N: hydrogenation of the C=C bond | -1.209 | -0.857
- C=Cc1cocc1NC(C)=O + C=CC=C → CC(=O)Nc1cocc1C1CC=CCC1: Diels-Alder reaction with 1,3-butadiene | -1.643 | -1.008
- C=Cc1cocc1NC(C)=O + Cl → CC(=O)Nc1cocc1C(C)Cl: addition of hydrogen chloride to the C=C bond | -0.688 | -0.219
- C=Cc1cocc1NC(C)=O + [H][H] → CCc1cocc1NC(C)=O: hydrogenation of the C=C bond | -1.233 | -0.871
- C=Cc1cocc1NC(C)=O + Br → CC(=O)Nc1cocc1C(C)Br: addition of hydrogen bromide to the C=C bond | -0.791 | -0.318
- C=Cc1cocc1OC + C=CC=C → COc1cocc1C1CC=CCC1: Diels-Alder reaction with 1,3-butadiene | -1.616 | -0.985
- C=Cc1cocc1OC + C → C=C + COc1cocc1C: exchange of groups with methane | 0.305 | 0.246
- C=Cc1cocc1OC + O[N+](=O)[O-] → C=Cc1coc([N+](=O)[O-])c1OC + O: nitration of the aromatic ring with nitric acid | -0.978 | -0.940
- C=Cc1cocc1OC + ClCl → C=Cc1c(OC)coc1Cl + Cl: chlorination of the aromatic ring | -1.195 | -1.177
- C=Cc1cocc1S + ClCl → C=Cc1c(S)coc1Cl + Cl: chlorination of the aromatic ring | -1.174 | -1.157
- C=Cc1cocc1S + O[N+](=O)[O-] → C=Cc1coc([N+](=O)[O-])c1S + O: nitration of the aromatic ring with nitric acid | -1.164 | -1.088
- C=Cc1cocc1S + Cl → Sc1cocc1CCCl: addition of hydrogen chloride to the C=C bond | -0.588 | -0.120
- C=Cc1cocc1S + Br → Sc1cocc1CCBr: addition of hydrogen bromide to the C=C bond | -0.683 | -0.210
- C=Cc1cocc1SC + OO → C=Cc1cocc1S(C)=O + O: oxidation of the sulfur atom with hydrogen peroxide | -2.159 | -2.087
- C=Cc1cocc1SC + Cl → CSc1cocc1C(C)Cl: addition of hydrogen chloride to the C=C bond | -0.632 | -0.179
- C=Cc1cocc1SC + O[N+](=O)[O-] → C=Cc1c(SC)coc1[N+](=O)[O-] + O: nitration of the aromatic ring with nitric acid | -1.069 | -1.017
- C=Cc1cocc1SC + C=CC=C → CSc1cocc1C1CC=CCC1: Diels-Alder reaction with 1,3-butadiene | -1.638 | -1.018
- CC(=O)Nc1cocc1-c1ccccc1 + ClCl → O=C(CCl)Nc1cocc1-c1ccccc1 + Cl: chlorination of a saturated carbon | -1.170 | -1.110
- CC(=O)Nc1cocc1-c1ccccc1 + C → CC + O=CNc1cocc1-c1ccccc1: exchange of groups with methane | 0.387 | 0.380
- CC(=O)Nc1cocc1-c1ccccc1 + O[N+](=O)[O-] → CC(=O)Nc1cocc1-c1cccc([N+](=O)[O-])c1 + O: nitration of the aromatic ring with nitric acid | -1.300 | -1.228
- CC(=O)Nc1cocc1-c1ccccc1 + ClCl → CC(=O)Nc1c(-c2ccccc2)coc1Cl + Cl: chlorination of the aromatic ring | -1.037 | -1.009
- CC(=O)Nc1cocc1C + O[N+](=O)[O-] → CC(=O)Nc1c(C)coc1[N+](=O)[O-] + O: nitration of the aromatic ring with nitric acid | -1.188 | -1.105
- CC(=O)Nc1cocc1C + ClCl → Cc1cocc1NC(=O)CCl + Cl: chlorination of a saturated carbon | -1.174 | -1.124
- CC(=O)Nc1cocc1C + ClCl → CC(=O)Nc1c(C)coc1Cl + Cl: chlorination of the aromatic ring | -1.101 | -1.088
- CC(=O)Nc1cocc1C + ClCl → CC(=O)Nc1coc(Cl)c1C + Cl: chlorination of the aromatic ring | -1.192 | -1.177
- CC(=O)Nc1cocc1C(C)=O + O[N+](=O)[O-] → CC(=O)Nc1c(C(C)=O)coc1[N+](=O)[O-] + O: nitration of the aromatic ring with nitric acid | -0.808 | -0.727
- CC(=O)Nc1cocc1C(C)=O + C → CC + CC(=O)Nc1cocc1C=O: exchange of groups with methane | 0.439 | 0.423
- CC(=O)Nc1cocc1C(C)=O + ClCl → CC(=O)Nc1coc(Cl)c1C(C)=O + Cl: chlorination of the aromatic ring | -1.132 | -1.086
- CC(=O)Nc1cocc1C(C)=O + ClCl → CC(=O)Nc1cocc1C(=O)CCl + Cl: chlorination of a saturated carbon | -1.025 | -0.982